Computed conformers (gas phase, atoms numbered as in the SMILES, hydrogens last, ±0.1 kcal/mol)

C=C(C)CO/C=C\OC(C)=O

conformer: shape | ΔE (kcal/mol)
1: C1-C2-C4-O5 -127°; C2-C4-O5-C6 67°; C4-O5-C6-C7 -164°; C6-C7-O8-C9 178°; C7-O8-C9-C10 179° | 0.00
2: C1-C2-C4-O5 126°; C2-C4-O5-C6 -66°; C4-O5-C6-C7 -175°; C6-C7-O8-C9 178°; C7-O8-C9-C10 179° | 0.09
3: C1-C2-C4-O5 -125°; C2-C4-O5-C6 -172°; C4-O5-C6-C7 -169°; C6-C7-O8-C9 177°; C7-O8-C9-C10 179° | 0.89
4: C1-C2-C4-O5 -128°; C2-C4-O5-C6 -178°; C4-O5-C6-C7 168°; C6-C7-O8-C9 -179°; C7-O8-C9-C10 -179° | 0.92

C=C(C)CO/C=C\[N+](=O)[O-]

1: C1-C2-C4-O5 -124°; C2-C4-O5-C6 70°; C4-O5-C6-C7 -174°; C6-C7-N8-O9 0° | 0.00
2: C1-C2-C4-O5 -128°; C2-C4-O5-C6 -178°; C4-O5-C6-C7 177°; C6-C7-N8-O9 -3° | 0.93
3: C1-C2-C4-O5 0°; C2-C4-O5-C6 -178°; C4-O5-C6-C7 180°; C6-C7-N8-O9 -179° | 1.02

C=C(C)CO/C=C\c1ccc(Cl)cc1

1: C1-C2-C4-O5 -127°; C2-C4-O5-C6 69°; C4-O5-C6-C7 -165°; C6-C7-C8-C9 -4° | 0.00
2: C1-C2-C4-O5 -129°; C2-C4-O5-C6 67°; C4-O5-C6-C7 -173°; C6-C7-C8-C9 0° | 0.02
3: C1-C2-C4-O5 3°; C2-C4-O5-C6 80°; C4-O5-C6-C7 -169°; C6-C7-C8-C9 -1° | 0.34
4: C1-C2-C4-O5 -125°; C2-C4-O5-C6 -172°; C4-O5-C6-C7 -179°; C6-C7-C8-C9 -178° | 0.83
5: C1-C2-C4-O5 -123°; C2-C4-O5-C6 -169°; C4-O5-C6-C7 -175°; C6-C7-C8-C9 -178° | 0.83

C=C(C)CO/C=C/c1ccccc1

1: C1-C2-C4-O5 125°; C2-C4-O5-C6 180°; C4-O5-C6-C7 -1°; C6-C7-C8-C9 -22° | 0.00
2: C1-C2-C4-O5 143°; C2-C4-O5-C6 -74°; C4-O5-C6-C7 2°; C6-C7-C8-C9 -156° | 0.15
3: C1-C2-C4-O5 -4°; C2-C4-O5-C6 -83°; C4-O5-C6-C7 10°; C6-C7-C8-C9 -150° | 0.60
4: C1-C2-C4-O5 -126°; C2-C4-O5-C6 67°; C4-O5-C6-C7 -162°; C6-C7-C8-C9 21° | 0.84
5: C1-C2-C4-O5 -125°; C2-C4-O5-C6 67°; C4-O5-C6-C7 175°; C6-C7-C8-C9 160° | 0.86

C=C(C=O)CO/C=C/Br

1: C1-C2-C3-O4 178°; C1-C2-C5-O6 -6°; C2-C5-O6-C7 -80°; C5-O6-C7-C8 5° | 0.00
2: C1-C2-C3-O4 -180°; C1-C2-C5-O6 -4°; C2-C5-O6-C7 -79°; C5-O6-C7-C8 167° | 0.91
3: C1-C2-C3-O4 -174°; C1-C2-C5-O6 -103°; C2-C5-O6-C7 -176°; C5-O6-C7-C8 -1° | 1.08
4: C1-C2-C3-O4 -179°; C1-C2-C5-O6 0°; C2-C5-O6-C7 -180°; C5-O6-C7-C8 173° | 1.21
5: C1-C2-C3-O4 -177°; C1-C2-C5-O6 -89°; C2-C5-O6-C7 -77°; C5-O6-C7-C8 165° | 2.27

C=C(C=O)CO/C=C/C(C)C

1: C1-C2-C3-O4 179°; C1-C2-C5-O6 -5°; C2-C5-O6-C7 -82°; C5-O6-C7-C8 5°; C7-C8-C9-C10 116° | 0.00
2: C1-C2-C3-O4 179°; C1-C2-C5-O6 -5°; C2-C5-O6-C7 -82°; C5-O6-C7-C8 6°; C7-C8-C9-C10 2° | 0.60
3: C1-C2-C3-O4 180°; C1-C2-C5-O6 -5°; C2-C5-O6-C7 -81°; C5-O6-C7-C8 5°; C7-C8-C9-C10 122° | 0.65
4: C1-C2-C3-O4 180°; C1-C2-C5-O6 -4°; C2-C5-O6-C7 -79°; C5-O6-C7-C8 162°; C7-C8-C9-C10 121° | 1.04
5: C1-C2-C3-O4 180°; C1-C2-C5-O6 0°; C2-C5-O6-C7 -180°; C5-O6-C7-C8 169°; C7-C8-C9-C10 -118° | 1.28